Vibrations, computed (gas phase, harmonic)

FC(F)(F)[C@@H]1C[C@H]1/C=C\c1ccccc1, C12H11F3

Harmonic vibrations (cm^-1): 26, 37, 54, 75, 121, 168, 207, 234, 296, 336, 366, 413, 420, 449, 504, 529, 570, 585, 626, 652, 680, 712, 737, 781, 801, 820, 863, 887, 927, 940, 961, 985, 993, 1002, 1009, 1017, 1049, 1078, 1089, 1102, 1119, 1155, 1173, 1186, 1189, 1202, 1223, 1232, 1272, 1300, 1326, 1334, 1358, 1434, 1467, 1482, 1513, 1534, 1623, 1650, 1695, 3140, 3154, 3163, 3174, 3183, 3190, 3193, 3196, 3200, 3209, 3250
Zero-point energy: 126.7 kcal/mol
Entropy at 298.15 K (vibrations below 60 cm^-1 counted as 60): 477.3 J/(mol K)
Rotational constants (GHz): 1.152, 0.325, 0.276

O=S(=O)(CCO)NCF, C3H8FNO3S

Harmonic vibrations (cm^-1): 45, 79, 107, 182, 207, 257, 285, 328, 418, 459, 482, 521, 533, 554, 591, 727, 823, 871, 951, 997, 1051, 1101, 1108, 1175, 1184, 1207, 1227, 1298, 1336, 1383, 1405, 1421, 1437, 1453, 1474, 1518, 1520, 3005, 3074, 3107, 3108, 3142, 3178, 3609, 3775
Zero-point energy: 82.5 kcal/mol
Entropy at 298.15 K (vibrations below 60 cm^-1 counted as 60): 406.1 J/(mol K)
Rotational constants (GHz): 1.956, 1.112, 0.868

CNc1ccc(F)c(/C=N/O)c1[N+](=O)[O-], C8H8FN3O3

Harmonic vibrations (cm^-1): 46, 73, 100, 118, 122, 148, 174, 206, 232, 249, 294, 298, 356, 377, 381, 416, 428, 446, 492, 549, 576, 609, 647, 682, 732, 774, 785, 824, 824, 941, 951, 969, 1011, 1023, 1116, 1154, 1176, 1197, 1205, 1280, 1296, 1316, 1354, 1399, 1436, 1445, 1472, 1502, 1518, 1528, 1557, 1602, 1635, 1666, 1686, 3006, 3084, 3146, 3159, 3213, 3229, 3611, 3835
Zero-point energy: 103.9 kcal/mol
Entropy at 298.15 K (vibrations below 60 cm^-1 counted as 60): 488.0 J/(mol K)
Rotational constants (GHz): 0.820, 0.521, 0.337

CCOc1c(F)sc(O[C@@H](Br)P(C)C)c1C, C10H15BrFO2PS

Harmonic vibrations (cm^-1): 17, 20, 41, 58, 66, 99, 115, 121, 135, 140, 158, 168, 185, 193, 227, 242, 250, 265, 275, 279, 300, 314, 350, 369, 412, 480, 532, 548, 578, 627, 642, 661, 687, 728, 784, 797, 831, 837, 888, 914, 918, 972, 1000, 1036, 1038, 1063, 1067, 1138, 1157, 1165, 1186, 1197, 1283, 1313, 1314, 1326, 1344, 1395, 1414, 1425, 1460, 1463, 1471, 1475, 1484, 1486, 1493, 1495, 1509, 1530, 1614, 1684, 3034, 3040, 3041, 3046, 3053, 3077, 3089, 3111, 3122, 3129, 3132, 3134, 3140, 3140, 3148
Zero-point energy: 148.2 kcal/mol
Entropy at 298.15 K (vibrations below 60 cm^-1 counted as 60): 614.8 J/(mol K)
Rotational constants (GHz): 0.609, 0.176, 0.156